Bond dissociation enthalpies, computed (gas phase, 298.15 K, ±2 kJ/mol)

**CN(C)CCC(=O)O**

bond: radicals formed; bond dissociation enthalpy (kJ/mol)
C-O: CN(C)CC[C]=O + [OH] (hydroxyl radical); 466
O-H: CN(C)CCC([O])=O + [H] (hydrogen atom); 446
C-H: CN(C)C[CH]C(=O)O + [H] (hydrogen atom); 398
C-C: [CH2]CN(C)C + O=[C]O; 395
C-H: [CH2]N(C)CCC(=O)O + [H] (hydrogen atom); 394
C-H: CN(C)[CH]CC(=O)O + [H] (hydrogen atom); 391
C-N: C[N]C + [CH2]CC(=O)O; 339
C-N: [CH3] (methyl radical) + C[N]CCC(=O)O; 332
C-C: [CH2]N(C)C + [CH2]C(=O)O; 332

**COC(CC=O)C(=O)O**

O-H: COC(CC=O)C([O])=O + [H] (hydrogen atom); 462
C-O: COC([C]=O)CC=O + [OH] (hydroxyl radical); 455
C-H: [CH2]OC(CC=O)C(=O)O + [H] (hydrogen atom); 410
C-H: COC([CH]C=O)C(=O)O + [H] (hydrogen atom); 393
C-H: COC(C[C]=O)C(=O)O + [H] (hydrogen atom); 378
C-H: CO[C](CC=O)C(=O)O + [H] (hydrogen atom); 365
C-C: CO[CH]CC=O + O=[C]O; 361
C-O: [CH3] (methyl radical) + [O]C(CC=O)C(=O)O; 356
C-C: [CH2]C(OC)C(=O)O + [CH]=O (formyl radical); 355
C-O: C[O] (methoxy radical) + O=CC[CH]C(=O)O; 329
C-C: CO[CH]C(=O)O + [CH2]C=O; 300